## Reaction enthalpies from bond strengths (computed, isolated molecules, 298.15 K, bond dissociation enthalpies in kJ/mol, from a machine-learned potential, ±3 kJ/mol)

O=[N+]([O-])c1ncccc1Cc1ccccc1 + ClCl (chlorine) → O=[N+]([O-])c1ncccc1Cl + ClCc1ccccc1 (chloromethylbenzene)
Broken: C-C in O=[N+]([O-])c1ncccc1Cc1ccccc1 387, Cl-Cl in ClCl (chlorine) 242
Formed: C-Cl in O=[N+]([O-])c1ncccc1Cl 390, C-Cl in ClCc1ccccc1 (chloromethylbenzene) 300
ΔH = 629 - 690 = -61 kJ/mol

CC(=O)Oc1cccnc1C(N)=O + S (hydrogen sulfide) → CC(=O)Oc1cccnc1S + NC=O (formamide)
Broken: C-C in CC(=O)Oc1cccnc1C(N)=O 417, S-H in S (hydrogen sulfide) 380
Formed: C-S in CC(=O)Oc1cccnc1S 360, C-H in NC=O (formamide) 393
ΔH = 797 - 753 = 44 kJ/mol